Conformers (calculated, isolated molecules, atoms numbered as in the SMILES, hydrogens last, machine-learned potential, ±0.4 kJ/mol)

C#C[C@@](O)(C#N)CC(=C)C

conformer: shape | ΔE (kJ/mol)
1: C2-C3-O4-H12 53°; C2-C3-C7-C8 -179°; C3-C7-C8-C9 94° | 0.0
2: C2-C3-O4-H12 54°; C2-C3-C7-C8 -54°; C3-C7-C8-C9 110° | 1.0

C#C[C@@](O)(C#N)CC(C)=O

1: C2-C3-O4-H12 -175°; C2-C3-C7-C8 178°; C3-C7-C8-C9 162°; hydrogen bond O4-H···O10 1.94 Å | 0.0
2: C2-C3-O4-H12 -67°; C2-C3-C7-C8 64°; C3-C7-C8-C9 -159°; hydrogen bond O4-H···O10 1.95 Å | 1.3
3: C2-C3-O4-H12 52°; C2-C3-C7-C8 -63°; C3-C7-C8-C9 -179° | 12.8

C#C[C@@](O)(C#N)CCC

1: C2-C3-O4-H11 52°; C2-C3-C7-C8 -61°; C3-C7-C8-C9 180° | 0.0
2: C2-C3-O4-H11 50°; C2-C3-C7-C8 180°; C3-C7-C8-C9 179° | 0.8
3: C2-C3-O4-H11 57°; C2-C3-C7-C8 -48°; C3-C7-C8-C9 -65° | 6.8
4: C2-C3-O4-H11 -48°; C2-C3-C7-C8 -60°; C3-C7-C8-C9 -180° | 7.1
5: C2-C3-O4-H11 49°; C2-C3-C7-C8 -170°; C3-C7-C8-C9 -68° | 7.7

C#C[C@@](O)(C#N)CCC#N

1: C2-C3-O4-H12 50°; C2-C3-C7-C8 179°; C3-C7-C8-C9 -180° | 0.0
2: C2-C3-O4-H12 52°; C2-C3-C7-C8 62°; C3-C7-C8-C9 -178° | 0.8
3: C2-C3-O4-H12 47°; C2-C3-C7-C8 61°; C3-C7-C8-C9 -83° | 4.7
4: C2-C3-O4-H12 52°; C2-C3-C7-C8 178°; C3-C7-C8-C9 -82° | 7.9
5: C2-C3-O4-H12 -36°; C2-C3-C7-C8 -61°; C3-C7-C8-C9 178° | 8.3